Computed positions (Å), relaxed molecules. Atoms in the order of the SMILES, hydrogens last

N=C(Cc1cccs1)OCC(N)=O

| atom | x (Å) | y (Å) | z (Å) |
| --- | --- | --- | --- |
| N1 | -0.736 | -0.816 | 0.403 |
| C2 | 0.420 | -0.313 | 0.551 |
| C3 | 1.292 | 0.352 | -0.489 |
| C4 | 0.626 | 0.539 | -1.810 |
| C5 | 0.684 | -0.278 | -2.905 |
| C6 | -0.110 | 0.185 | -3.990 |
| C7 | -0.762 | 1.348 | -3.695 |
| S8 | -0.412 | 1.879 | -2.105 |
| O9 | 1.056 | -0.311 | 1.733 |
| C10 | 0.468 | -1.040 | 2.818 |
| C11 | -0.489 | -0.206 | 3.659 |
| N12 | -1.522 | 0.346 | 2.983 |
| O13 | -0.311 | -0.076 | 4.856 |
| H14 | -1.027 | -0.731 | -0.567 |
| H15 | 2.185 | -0.263 | -0.612 |
| H16 | 1.630 | 1.301 | -0.071 |
| H17 | 1.284 | -1.177 | -2.932 |
| H18 | -0.188 | -0.315 | -4.943 |
| H19 | -1.420 | 1.921 | -4.324 |
| H20 | 1.294 | -1.323 | 3.460 |
| H21 | -0.044 | -1.920 | 2.431 |
| H22 | -2.213 | 0.844 | 3.514 |
| H23 | -1.704 | 0.052 | 2.036 |

Double bonds: N1=C2, C11=O13
Aromatic bonds: C4:C5, C4:S8, C5:C6, C6:C7, C7:S8

C/N=C(\CC1CCC1)C(F)(F)F

| atom | x (Å) | y (Å) | z (Å) |
| --- | --- | --- | --- |
| C1 | -1.623 | -1.494 | 1.508 |
| N2 | -2.262 | -0.545 | 0.620 |
| C3 | -1.637 | 0.475 | 0.205 |
| C4 | -0.219 | 0.920 | 0.466 |
| C5 | 0.782 | 0.308 | -0.506 |
| C6 | 2.266 | 0.713 | -0.372 |
| C7 | 2.639 | -0.728 | -0.785 |
| C8 | 1.226 | -1.165 | -0.344 |
| C9 | -2.430 | 1.408 | -0.695 |
| F10 | -3.617 | 0.945 | -1.034 |
| F11 | -2.610 | 2.589 | -0.079 |
| F12 | -1.751 | 1.667 | -1.826 |
| H13 | -1.402 | -2.396 | 0.939 |
| H14 | -2.335 | -1.764 | 2.283 |
| H15 | -0.700 | -1.142 | 1.972 |
| H16 | -0.178 | 2.007 | 0.377 |
| H17 | 0.068 | 0.673 | 1.488 |
| H18 | 0.455 | 0.475 | -1.532 |
| H19 | 2.625 | 1.539 | -0.980 |
| H20 | 2.519 | 0.898 | 0.673 |
| H21 | 2.758 | -0.808 | -1.864 |
| H22 | 3.490 | -1.194 | -0.295 |
| H23 | 0.709 | -1.926 | -0.926 |
| H24 | 1.226 | -1.456 | 0.707 |

Double bond: N2=C3

CS[C@H]1C=C1CCl

| atom | x (Å) | y (Å) | z (Å) |
| --- | --- | --- | --- |
| C1 | -1.459 | -1.529 | 1.057 |
| S2 | -0.967 | -1.559 | -0.679 |
| C3 | 0.627 | -0.756 | -0.511 |
| C4 | 1.215 | -0.010 | -1.668 |
| C5 | 0.762 | 0.720 | -0.698 |
| C6 | 0.418 | 2.017 | -0.106 |
| Cl7 | 0.985 | 2.101 | 1.589 |
| H8 | -1.541 | -0.507 | 1.419 |
| H9 | -2.430 | -2.015 | 1.124 |
| H10 | -0.745 | -2.079 | 1.666 |
| H11 | 1.287 | -1.270 | 0.183 |
| H12 | 1.637 | -0.103 | -2.651 |
| H13 | -0.662 | 2.143 | -0.079 |
| H14 | 0.872 | 2.842 | -0.645 |

Double bond: C4=C5

C#CCCSSCC=C

| atom | x (Å) | y (Å) | z (Å) |
| --- | --- | --- | --- |
| C1 | -3.019 | -0.465 | 3.093 |
| C2 | -1.909 | -0.295 | 2.657 |
| C3 | -0.574 | -0.066 | 2.112 |
| C4 | -0.588 | 0.757 | 0.828 |
| S5 | -1.424 | -0.061 | -0.560 |
| S6 | -0.267 | -1.692 | -0.904 |
| C7 | 0.904 | -1.106 | -2.180 |
| C8 | 1.845 | -0.070 | -1.681 |
| C9 | 1.837 | 1.194 | -2.107 |
| H10 | -3.997 | -0.626 | 3.473 |
| H11 | 0.033 | 0.455 | 2.855 |
| H12 | -0.086 | -1.022 | 1.916 |
| H13 | 0.425 | 1.008 | 0.523 |
| H14 | -1.149 | 1.682 | 0.971 |
| H15 | 0.328 | -0.747 | -3.030 |
| H16 | 1.429 | -2.017 | -2.473 |
| H17 | 2.547 | -0.380 | -0.915 |
| H18 | 2.529 | 1.925 | -1.715 |
| H19 | 1.135 | 1.523 | -2.862 |

Double bond: C8=C9
Triple bond: C1#C2

C=C/C=C(/C(=O)O)C1CCC1

| atom | x (Å) | y (Å) | z (Å) |
| --- | --- | --- | --- |
| C1 | 0.546 | 2.654 | -2.728 |
| C2 | 0.314 | 1.578 | -1.964 |
| C3 | 0.331 | 1.653 | -0.516 |
| C4 | 0.124 | 0.635 | 0.349 |
| C5 | 0.178 | 0.927 | 1.804 |
| O6 | -0.005 | 0.114 | 2.679 |
| O7 | 0.456 | 2.218 | 2.098 |
| C8 | -0.157 | -0.777 | -0.052 |
| C9 | -1.409 | -1.528 | 0.478 |
| C10 | -0.566 | -2.822 | 0.484 |
| C11 | 0.707 | -1.948 | 0.492 |
| H12 | 0.533 | 2.593 | -3.806 |
| H13 | 0.756 | 3.619 | -2.284 |
| H14 | 0.109 | 0.630 | -2.441 |
| H15 | 0.531 | 2.633 | -0.104 |
| H16 | 0.457 | 2.262 | 3.062 |
| H17 | -0.163 | -0.842 | -1.138 |
| H18 | -2.299 | -1.497 | -0.148 |
| H19 | -1.655 | -1.215 | 1.488 |
| H20 | -0.707 | -3.509 | 1.315 |
| H21 | -0.668 | -3.370 | -0.452 |
| H22 | 1.040 | -1.749 | 1.506 |
| H23 | 1.549 | -2.259 | -0.122 |

Double bonds: C1=C2, C3=C4, C5=O6

CO[SiH2]OC

| atom | x (Å) | y (Å) | z (Å) |
| --- | --- | --- | --- |
| C1 | -1.766 | -1.029 | -0.515 |
| O2 | -1.353 | 0.072 | 0.280 |
| Si3 | -0.226 | 1.131 | -0.233 |
| O4 | 1.250 | 0.457 | -0.388 |
| C5 | 1.977 | -0.024 | 0.731 |
| H6 | -2.189 | -0.687 | -1.461 |
| H7 | -0.931 | -1.698 | -0.724 |
| H8 | -2.528 | -1.574 | 0.036 |
| H9 | -0.213 | 2.184 | 0.795 |
| H10 | -0.551 | 1.627 | -1.579 |
| H11 | 1.412 | -0.784 | 1.271 |
| H12 | 2.216 | 0.791 | 1.417 |
| H13 | 2.902 | -0.463 | 0.369 |

Cc1ccc(/C=C\C=C\N)cc1

| atom | x (Å) | y (Å) | z (Å) |
| --- | --- | --- | --- |
| C1 | -1.137 | -1.101 | -3.931 |
| C2 | -0.967 | -0.391 | -2.617 |
| C3 | 0.284 | -0.323 | -2.001 |
| C4 | 0.451 | 0.315 | -0.780 |
| C5 | -0.633 | 0.910 | -0.125 |
| C6 | -0.503 | 1.608 | 1.162 |
| C7 | 0.263 | 1.247 | 2.211 |
| C8 | 1.066 | 0.054 | 2.351 |
| C9 | 1.826 | -0.163 | 3.439 |
| N10 | 2.664 | -1.252 | 3.632 |
| C11 | -1.878 | 0.867 | -0.759 |
| C12 | -2.041 | 0.222 | -1.979 |
| H13 | -0.410 | -0.752 | -4.663 |
| H14 | -2.133 | -0.935 | -4.337 |
| H15 | -0.996 | -2.175 | -3.815 |
| H16 | 1.142 | -0.766 | -2.491 |
| H17 | 1.439 | 0.385 | -0.345 |
| H18 | -1.116 | 2.494 | 1.275 |
| H19 | 0.248 | 1.902 | 3.077 |
| H20 | 1.033 | -0.698 | 1.571 |
| H21 | 1.869 | 0.578 | 4.227 |
| H22 | 2.804 | -1.521 | 4.589 |
| H23 | 2.474 | -2.044 | 3.040 |
| H24 | -2.728 | 1.339 | -0.285 |
| H25 | -3.020 | 0.198 | -2.443 |

Double bonds: C6=C7, C8=C9
Aromatic bonds: C2:C3, C2:C12, C3:C4, C4:C5, C5:C11, C11:C12

Cc1ccc(C2=C[C@H]2c2ccncc2)cc1

| atom | x (Å) | y (Å) | z (Å) |
| --- | --- | --- | --- |
| C1 | -2.188 | 4.120 | -1.515 |
| C2 | -1.763 | 2.705 | -1.246 |
| C3 | -1.830 | 1.738 | -2.254 |
| C4 | -1.473 | 0.422 | -2.008 |
| C5 | -1.039 | 0.039 | -0.734 |
| C6 | -0.661 | -1.324 | -0.454 |
| C7 | -0.423 | -2.555 | -0.790 |
| C8 | -0.164 | -2.210 | 0.656 |
| C9 | 1.224 | -2.064 | 1.172 |
| C10 | 1.525 | -2.370 | 2.497 |
| C11 | 2.829 | -2.224 | 2.951 |
| N12 | 3.842 | -1.798 | 2.191 |
| C13 | 3.543 | -1.504 | 0.921 |
| C14 | 2.274 | -1.616 | 0.372 |
| C15 | -0.964 | 0.998 | 0.275 |
| C16 | -1.321 | 2.316 | 0.018 |
| H17 | -1.914 | 4.427 | -2.523 |
| H18 | -1.730 | 4.809 | -0.809 |
| H19 | -3.270 | 4.219 | -1.423 |
| H20 | -2.164 | 2.026 | -3.243 |
| H21 | -1.528 | -0.316 | -2.796 |
| H22 | -0.364 | -3.338 | -1.521 |
| H23 | -0.874 | -2.550 | 1.407 |
| H24 | 0.754 | -2.722 | 3.168 |
| H25 | 3.077 | -2.462 | 3.978 |
| H26 | 4.369 | -1.159 | 0.310 |
| H27 | 2.107 | -1.359 | -0.665 |
| H28 | -0.618 | 0.704 | 1.257 |
| H29 | -1.255 | 3.053 | 0.808 |

Double bond: C6=C7
Aromatic bonds: C2:C3, C2:C16, C3:C4, C4:C5, C5:C15, C9:C10, C9:C14, C10:C11, C11:N12, N12:C13, C13:C14, C15:C16